Relaxed molecules: calculated positions (Å); atoms in no particular order

atom x y z
N1 -0.050 -0.605 -2.844
C2 -1.196 -2.652 -3.473
C3 0.324 0.842 -0.367
H4 -1.320 1.042 1.568
C5 1.065 0.187 -2.464
C6 0.188 -0.196 3.620
O7 -0.656 1.351 -0.855
H8 0.918 -0.721 3.006
C9 0.091 -1.933 -3.161
C10 0.075 1.235 3.191
H11 0.489 -0.268 4.662
C12 0.288 2.267 4.007
H13 -1.124 -3.669 -3.100
H14 0.546 2.116 5.046
H15 -0.767 -0.709 3.497
C16 -0.339 1.473 1.774
H17 0.927 1.210 -2.799
O18 1.281 0.204 -1.038
H19 -0.964 -0.223 -2.683
H20 -0.368 2.533 1.533
H21 1.965 -0.259 -2.868
H22 -2.069 -2.161 -3.046
H23 0.205 3.287 3.656
H24 -1.314 -2.695 -4.554
O25 0.628 0.820 0.924
O26 1.175 -2.473 -3.228

Bonds of each atom but hydrogen, with their lengths:
N1: C5 1.419, C9 1.373, H19 1.004
C2: C9 1.507, H13 1.086, H22 1.089, H24 1.088
C3: O7 1.207, O18 1.332, O25 1.326
C5: N1 1.419, H17 1.085, O18 1.442, H21 1.083
C6: H8 1.089, C10 1.498, H11 1.087, H15 1.091
O7: C3 1.207
C9: N1 1.373, C2 1.507, O26 1.213
C10: C6 1.498, C12 1.333, C16 1.495
C12: C10 1.333, H14 1.081, H23 1.082
C16: H4 1.091, C10 1.495, H20 1.087, O25 1.444
O18: C3 1.332, C5 1.442
O25: C3 1.326, C16 1.444
O26: C9 1.213

Double bonds: C3=O7, C9=O26, C10=C12

SMILES: C=C(C)COC(=O)OCNC(C)=O

Atoms in the order of the SMILES: C12, C10, C6, C16, O25, C3, O7, O18, C5, N1, C9, C2, O26

atom x y z
C1 0.424 0.986 0.932
F2 -1.167 -2.931 -0.538
N3 1.882 -0.001 -0.727
F4 0.009 -1.934 -2.049
O5 -0.108 -1.135 0.029
C6 0.534 0.147 -0.322
H7 -0.043 0.586 -1.133
H8 2.445 -0.428 -0.005
H9 0.982 1.907 0.774
H10 -1.610 0.417 1.396
C11 -1.002 1.314 1.295
C12 -0.758 -1.746 -0.960
H13 -1.048 1.892 2.216
H14 1.967 -0.545 -1.573
F15 -1.563 2.087 0.285
H16 0.886 0.443 1.760
F17 -1.830 -1.060 -1.377

Bonds of each atom but hydrogen, with their lengths:
C1: C6 1.513, H9 1.088, C11 1.508, H16 1.093
F2: C12 1.323
N3: C6 1.415, H8 1.010, H14 1.009
F4: C12 1.345
O5: C6 1.476, C12 1.332
C6: C1 1.513, N3 1.415, O5 1.476, H7 1.088
C11: C1 1.508, H10 1.088, H13 1.088, F15 1.390
C12: F2 1.323, F4 1.345, O5 1.332, F17 1.339
F15: C11 1.390
F17: C12 1.339

SMILES: N[C@H](CCF)OC(F)(F)F

Atoms in the order of the SMILES: N3, C6, C1, C11, F15, O5, C12, F2, F17, F4

atom x y z
C1 -3.273 1.729 -0.070
H2 -1.075 -1.511 -0.432
H3 -3.106 0.785 -0.584
S4 -1.820 2.225 0.869
H5 0.261 2.791 -0.061
O6 -0.517 -0.461 -2.760
N7 2.593 -2.751 2.042
C8 -0.109 -1.245 -0.032
C9 1.839 -1.787 1.229
O10 3.681 -2.398 2.473
C11 2.397 -0.544 0.982
H12 -0.883 -0.422 -3.647
C13 0.423 0.019 -0.297
H14 -3.544 2.497 -0.792
H15 0.201 -3.134 0.964
C16 1.672 0.362 0.219
H17 2.093 1.337 0.014
H18 -4.081 1.609 0.646
N19 -0.811 0.817 -2.268
C20 -0.635 2.351 -0.496
C21 -0.335 1.013 -1.094
H22 3.368 -0.303 1.381
H23 -1.020 3.019 -1.264
C24 0.595 -2.155 0.740
O25 2.086 -3.845 2.238

Bonds of each atom but hydrogen, with their lengths:
C1: H3 1.088, S4 1.800, H14 1.088, H18 1.086
S4: C1 1.800, C20 1.812
O6: H12 0.960, N19 1.401
N7: C9 1.469, O10 1.222, O25 1.222
C8: H2 1.079, C13 1.397, C24 1.386
C9: N7 1.469, C11 1.385, C24 1.386
O10: N7 1.222
C11: C9 1.385, C16 1.389, H22 1.077
C13: C8 1.397, C16 1.394, C21 1.483
C16: C11 1.389, C13 1.394, H17 1.082
N19: O6 1.401, C21 1.282
C20: S4 1.812, H5 1.089, C21 1.496, H23 1.088
C21: C13 1.483, N19 1.282, C20 1.496
C24: C8 1.386, C9 1.386, H15 1.079
O25: N7 1.222

Double bonds: N7=O25, N19=C21
Aromatic bonds: C8:C13, C8:C24, C9:C11, C9:C24, C11:C16, C13:C16

SMILES: CSC/C(=N/O)c1ccc([N+](=O)[O-])cc1

Atoms in the order of the SMILES: C1, S4, C20, C21, N19, O6, C13, C8, C24, C9, N7, O25, O10, C11, C16